## Electron affinities of radicals, computed (gas phase, 298.15 K, ±1.8 kJ/mol)

radical: anion; electron affinity (kJ/mol)
CC(F)C[CH]C#N: CC(F)C[CH-]C#N; 160
CC(Cl)CC[S]: CC(Cl)CC[S-]; 223